**Conformers of C[C@H](CCN)OC(=O)Cc1ccccc1, computed (isolated molecules, atoms numbered as in the SMILES, hydrogens last, from a machine-learned potential, ±0.4 kJ/mol)**

| conformer | shape | relative energy (kJ/mol) |
| --- | --- | --- |
| 1 | C1-C2-C3-C4 180°; C2-C3-C4-N5 -60°; C3-C4-N5-H24 -54°; C1-C2-O6-C7 -84°; C2-O6-C7-O8 -6° | 0.00 |
| 2 | C1-C2-C3-C4 176°; C2-C3-C4-N5 180°; C3-C4-N5-H24 57°; C1-C2-O6-C7 -79°; C2-O6-C7-O8 -5° | 1.22 |
| 3 | C1-C2-C3-C4 177°; C2-C3-C4-N5 -177°; C3-C4-N5-H24 179°; C1-C2-O6-C7 -82°; C2-O6-C7-O8 -2° | 1.24 |
| 4 | C1-C2-C3-C4 -51°; C2-C3-C4-N5 -70°; C3-C4-N5-H24 178°; C1-C2-O6-C7 -77°; C2-O6-C7-O8 -3° | 1.28 |
| 5 | C1-C2-C3-C4 -53°; C2-C3-C4-N5 -71°; C3-C4-N5-H24 60°; C1-C2-O6-C7 -77°; C2-O6-C7-O8 -3° | 1.32 |